## Computed reaction energies (gas phase, 298.15 K, ±3 kJ/mol)

reaction,heat of reaction (kJ/mol),ΔG (kJ/mol),log10 K
CC(C)C1CC([N+](=O)[O-])CO1 + ClCl (chlorine) -> CC(C)C1CC(Cl)([N+](=O)[O-])CO1 + Cl (hydrogen chloride),-103,-100,17.5
CC(C)C1CC([N+](=O)[O-])CO1 + 3 [H][H] (hydrogen) -> CC(C)C1CC(N)CO1 + 2 O (water),-431,-418,73.2
CC(C)C1CC([N+](=O)[O-])CO1 + C (methane) -> CC1CC([N+](=O)[O-])CO1 + CCC (propane),18,10,-1.7
CC(C)C1CC([N+](=O)[O-])CO1 + ClCl (chlorine) -> CC(C)C1OCC([N+](=O)[O-])C1Cl + Cl (hydrogen chloride),-113,-110,19.3
CC(C)C1COC(Br)C1 + ClCl (chlorine) -> CC(C)C1COC(Br)C1Cl + Cl (hydrogen chloride),-123,-120,21.0
CC(C)C1COC(Br)C1 + Cl (hydrogen chloride) -> CC(C)C1COC(Cl)C1 + Br (hydrogen bromide),7,7,-1.2
CC(C)C1COC(Br)C1 -> CC(C)C1C=COC1 + Br (hydrogen bromide),77,32,-5.6
CC(C)C1COC(Br)C1 + N (ammonia) -> CC(C)C1COC(N)C1 + Br (hydrogen bromide),9,11,-1.9
CC(C)C1COC(Br)C1 + C (methane) -> CC1COC(Br)C1 + CCC (propane),20,11,-1.8
CC(C)C1COC(Br)C1 + ClCl (chlorine) -> CC(CCl)C1COC(Br)C1 + Cl (hydrogen chloride),-118,-115,20.1
CC(C)C1COC(Br)C1 + C (methane) -> CC (ethane) + CCC1COC(Br)C1,19,14,-2.4
CC(C)C1COC(C#N)C1 + C (methane) -> CC (ethane) + CCC1COC(C#N)C1,19,13,-2.4
CC(C)C1COC(C#N)C1 + C (methane) -> C#N (hydrogen cyanide) + CC1CC(C(C)C)CO1,22,20,-3.5
CC(C)C1COC(C#N)C1 + ClCl (chlorine) -> CC(CCl)C1COC(C#N)C1 + Cl (hydrogen chloride),-117,-113,19.7
CC(C)C1COC(C#N)C1 + ClCl (chlorine) -> CC(C)C1COC(Cl)(C#N)C1 + Cl (hydrogen chloride),-124,-121,21.1
CC(C)C1COC(C#N)C1 + O (water) -> CC(C)C1COC(C(N)=O)C1,-94,-46,8.1
CC(C)C1COC(C(C)C)C1 + ClCl (chlorine) -> CC(C)C1CC(C(C)(C)Cl)CO1 + Cl (hydrogen chloride),-137,-130,22.8
CC(C)C1COC(C(C)C)C1 + C (methane) -> CC (ethane) + CCC1CC(C(C)C)CO1,19,14,-2.4
CC(C)C1COC(C(C)C)C1 + ClCl (chlorine) -> CC(C)C1CC(Cl)(C(C)C)CO1 + Cl (hydrogen chloride),-136,-132,23.1
CC(C)C1COC(C(C)C)C1 + C (methane) -> CC1COC(C(C)C)C1 + CCC (propane),18,10,-1.7
CC(C)C1COC(C(F)(F)F)C1 + C (methane) -> CC1COC(C(F)(F)F)C1 + CCC (propane),18,10,-1.7
CC(C)C1COC(C(F)(F)F)C1 + ClCl (chlorine) -> CC(C)(Cl)C1COC(C(F)(F)F)C1 + Cl (hydrogen chloride),-136,-133,23.2
CC(C)C1COC(C(F)(F)F)C1 + C (methane) -> CC (ethane) + CCC1COC(C(F)(F)F)C1,18,13,-2.3
CC(C)C1COC(C(F)(F)F)C1 + ClCl (chlorine) -> CC(C)C1CC(C(F)(F)F)OC1Cl + Cl (hydrogen chloride),-138,-135,23.6
CC(C)C1COC(C(N)=O)C1 + C (methane) -> CC1COC(C(N)=O)C1 + CCC (propane),18,10,-1.7
CC(C)C1COC(C(N)=O)C1 + C (methane) -> CC (ethane) + CCC1COC(C(N)=O)C1,18,13,-2.3
CC(C)C1COC(C(N)=O)C1 + O (water) -> CC(C)C1COC(C(=O)O)C1 + N (ammonia),15,17,-2.9
CC(C)C1COC(C(N)=O)C1 + ClCl (chlorine) -> CC(C)(Cl)C1COC(C(N)=O)C1 + Cl (hydrogen chloride),-137,-132,23.1
CC(C)C1COC(C(N)=O)C1 + ClCl (chlorine) -> CC(C)C1COC(Cl)(C(N)=O)C1 + Cl (hydrogen chloride),-133,-131,22.9